Proton affinities, computed (gas phase, 298.15 K, ±0.5 kcal/mol)

CC(=O)OC(C)(C)CBr:

ion formed: atom, proton affinity (kcal/mol)
CC(=O)[OH+]C(C)(C)CBr: O, 185.7

CC(=O)OC(C)(C)CC#N:

CC(=[OH+])OC(C)(C)CC#N: O, 197.1
CC(=O)OC(C)(C)CC#[NH+]: N, 192.9
CC(=O)[OH+]C(C)(C)CC#N: O, 181.6

CC(=O)OC(C)(C)CC(C)(C)C:

CC(=[OH+])OC(C)(C)CC(C)(C)C: O, 205.4
CC(=O)[OH+]C(C)(C)CC(C)(C)C: O, 190.4

CC(=O)OC(C)(C)CC(C)C:

CC(=[OH+])OC(C)(C)CC(C)C: O, 205.2
CC(=O)[OH+]C(C)(C)CC(C)C: O, 191.1

CC(=O)OC(C)(C)CC=O:

CC(=[OH+])OC(C)(C)CC=O: O, 210.2
CC(=O)[OH+]C(C)(C)CC=O: O, 193.6

CC(=O)OC(C)(C)CCN:

CC(=O)OC(C)(C)CC[NH3+]: N, 231.0
CC(=[OH+])OC(C)(C)CCN: O, 211.3

CC(=O)OC(C)(C)CCO:

CC(=[OH+])OC(C)(C)CCO: O, 209.2
CC(=O)[OH+]C(C)(C)CCO: O, 200.7

CC(=O)OC(C)(C)CCl:

CC(=[OH+])OC(C)(C)CCl: O, 200.3
CC(=O)[OH+]C(C)(C)CCl: O, 186.7

CC(=O)OC(C)(C)CF:

CC(=[OH+])OC(C)(C)CF: O, 204.4
CC(=O)[OH+]C(C)(C)CF: O, 184.8

CC(=O)OC(C)(C)CN:

CC(=O)OC(C)(C)C[NH3+]: N, 229.1
CC(=[OH+])OC(C)(C)CN: O, 206.8

CC(=O)OC(C)(C)CS:

CC(=[OH+])OC(C)(C)CS: O, 202.5
CC(=O)OC(C)(C)C[SH2+]: S, 196.1
CC(=O)[OH+]C(C)(C)CS: O, 188.2

CC(=O)OCC(C)(C)C#N:

CC(=[OH+])OCC(C)(C)C#N: O, 197.4
CC(=O)OCC(C)(C)C#[NH+]: N, 193.2
CC(=O)[OH+]CC(C)(C)C#N: O, 179.4